Vibrations (computed, isolated molecules, harmonic):

**C/N=C/O, C2H5NO**

Vibrational wavenumbers, cm⁻¹: 194, 289, 332, 593, 604, 985, 1020, 1145, 1151, 1196, 1346, 1397, 1454, 1494, 1518, 1751, 3004, 3095, 3114, 3118, 3773
Zero-point energy: 46.6 kcal/mol
Entropy at 298.15 K (vibrations below 60 cm^-1 counted as 60): 283.9 J/(mol K)
Rotational constants (GHz): 46.588, 4.403, 4.125

**C/N=C\O, C2H5NO**

Vibrational wavenumbers, cm⁻¹: 124, 294, 393, 564, 707, 958, 972, 1112, 1119, 1171, 1298, 1420, 1438, 1504, 1526, 1730, 2993, 3052, 3142, 3205, 3812
Zero-point energy: 46.5 kcal/mol
Entropy at 298.15 K (vibrations below 60 cm^-1 counted as 60): 287.5 J/(mol K)
Rotational constants (GHz): 18.489, 6.571, 5.001

**C[Si](C)(C)[C@@H]1CC[C@@H]([N+](=O)[O-])C1=O, C8H15NO3Si**

Vibrational wavenumbers, cm⁻¹: 24, 41, 53, 90, 109, 151, 158, 168, 169, 173, 186, 201, 213, 245, 286, 297, 403, 458, 508, 554, 618, 646, 680, 682, 705, 708, 734, 759, 774, 804, 830, 863, 869, 881, 890, 936, 966, 998, 1030, 1076, 1114, 1153, 1194, 1206, 1275, 1290, 1292, 1292, 1299, 1308, 1346, 1362, 1403, 1456, 1461, 1462, 1468, 1472, 1478, 1502, 1513, 1617, 1797, 3025, 3028, 3030, 3036, 3046, 3074, 3098, 3107, 3110, 3110, 3112, 3113, 3118, 3124, 3136
Zero-point energy: 141.5 kcal/mol
Entropy at 298.15 K (vibrations below 60 cm^-1 counted as 60): 523.7 J/(mol K)
Rotational constants (GHz): 1.369, 0.417, 0.382

**C[Si](C)(C)[C@@H]1CC[C@H]([N+](=O)[O-])C1=O, C8H15NO3Si**

Vibrational wavenumbers, cm⁻¹: 26, 45, 55, 118, 141, 148, 156, 162, 170, 185, 204, 215, 221, 253, 277, 319, 393, 466, 540, 570, 624, 636, 668, 685, 699, 709, 718, 764, 772, 790, 854, 859, 868, 878, 898, 944, 954, 1011, 1036, 1063, 1127, 1155, 1191, 1222, 1255, 1291, 1295, 1296, 1302, 1313, 1342, 1361, 1403, 1455, 1458, 1461, 1468, 1471, 1478, 1504, 1518, 1614, 1790, 3025, 3028, 3032, 3047, 3061, 3084, 3099, 3104, 3108, 3110, 3112, 3114, 3118, 3128, 3143
Zero-point energy: 141.8 kcal/mol
Entropy at 298.15 K (vibrations below 60 cm^-1 counted as 60): 516.3 J/(mol K)
Rotational constants (GHz): 1.225, 0.476, 0.451

**C=C[C@@H](O/C=C/C(C)C)c1ccc(Cl)cc1, C14H17ClO**

Vibrational wavenumbers, cm⁻¹: 25, 27, 40, 62, 92, 118, 140, 156, 194, 208, 238, 250, 274, 295, 313, 342, 365, 385, 413, 440, 469, 502, 537, 576, 601, 640, 676, 723, 743, 819, 834, 843, 854, 868, 929, 949, 961, 964, 970, 979, 985, 1000, 1008, 1018, 1035, 1091, 1117, 1118, 1140, 1151, 1192, 1213, 1219, 1231, 1286, 1314, 1317, 1322, 1342, 1349, 1364, 1375, 1380, 1405, 1421, 1438, 1447, 1495, 1499, 1510, 1519, 1529, 1625, 1645, 1692, 1710, 2994, 3005, 3028, 3032, 3103, 3108, 3109, 3115, 3158, 3167, 3171, 3180, 3194, 3212, 3213, 3215, 3258
Zero-point energy: 172.4 kcal/mol
Entropy at 298.15 K (vibrations below 60 cm^-1 counted as 60): 543.5 J/(mol K)
Rotational constants (GHz): 0.523, 0.305, 0.214

**CC(C)C/N=C/N, C5H12N2**

Vibrational wavenumbers, cm⁻¹: 70, 80, 170, 220, 245, 303, 322, 341, 417, 429, 469, 585, 620, 842, 911, 932, 967, 979, 990, 1019, 1156, 1172, 1178, 1207, 1277, 1298, 1328, 1374, 1386, 1402, 1410, 1423, 1492, 1496, 1502, 1509, 1519, 1634, 1748, 2956, 3017, 3025, 3028, 3040, 3040, 3095, 3100, 3110, 3133, 3578, 3702
Zero-point energy: 107.6 kcal/mol
Entropy at 298.15 K (vibrations below 60 cm^-1 counted as 60): 379.0 J/(mol K)
Rotational constants (GHz): 6.344, 1.183, 1.069